**Computed reaction enthalpies from bond strengths (gas phase, 298.15 K, bond dissociation enthalpies in kcal/mol, machine-learned potential, ±0.5 kcal/mol)**

CC(C)(C#N)CN + OO (hydrogen peroxide) → CC(C)(O)C#N + NCO: ΔH -54.0 kcal/mol
  broken: C-C in CC(C)(C#N)CN 73.2, O-O in OO (hydrogen peroxide) 50.1
  formed: C-O in CC(C)(O)C#N 84.9, C-O in NCO 92.4